Conformers (calculated, isolated molecules, atoms numbered as in the SMILES, hydrogens last, from a machine-learned potential, ±0.4 kJ/mol)

C=C(CF)CO/C=C/CCl

conformer: shape, energy above the lowest (kJ/mol)
1: C1-C2-C3-F4 -123°; C1-C2-C5-O6 -121°; C2-C5-O6-C7 -178°; C5-O6-C7-C8 0°; C7-C8-C9-Cl10 112°, 0.00
2: C1-C2-C3-F4 -126°; C1-C2-C5-O6 -3°; C2-C5-O6-C7 179°; C5-O6-C7-C8 0°; C7-C8-C9-Cl10 -113°, 1.25
3: C1-C2-C3-F4 -2°; C1-C2-C5-O6 -141°; C2-C5-O6-C7 74°; C5-O6-C7-C8 -2°; C7-C8-C9-Cl10 -112°, 2.71
4: C1-C2-C3-F4 5°; C1-C2-C5-O6 141°; C2-C5-O6-C7 -73°; C5-O6-C7-C8 0°; C7-C8-C9-Cl10 -111°, 3.15
5: C1-C2-C3-F4 -123°; C1-C2-C5-O6 -122°; C2-C5-O6-C7 68°; C5-O6-C7-C8 -162°; C7-C8-C9-Cl10 -112°, 5.96

C=C(CF)CO/C=C/N(C)C

1: C1-C2-C3-F4 -122°; C1-C2-C5-O6 -123°; C2-C5-O6-C7 -177°; C5-O6-C7-C8 -5°; C7-C8-N9-C10 -136°, 0.00
2: C1-C2-C3-F4 -2°; C1-C2-C5-O6 -128°; C2-C5-O6-C7 180°; C5-O6-C7-C8 3°; C7-C8-N9-C10 136°, 0.11
3: C1-C2-C3-F4 1°; C1-C2-C5-O6 142°; C2-C5-O6-C7 -70°; C5-O6-C7-C8 -4°; C7-C8-N9-C10 -136°, 0.29
4: C1-C2-C3-F4 118°; C1-C2-C5-O6 -8°; C2-C5-O6-C7 -83°; C5-O6-C7-C8 13°; C7-C8-N9-C10 6°, 2.18
5: C1-C2-C3-F4 -5°; C1-C2-C5-O6 -131°; C2-C5-O6-C7 -173°; C5-O6-C7-C8 -139°; C7-C8-N9-C10 -142°, 2.78

C=C(CF)CO/C=C\N(C)C

1: C1-C2-C3-F4 -4°; C1-C2-C5-O6 -134°; C2-C5-O6-C7 64°; C5-O6-C7-C8 -138°; C7-C8-N9-C10 177°, 0.00
2: C1-C2-C3-F4 -123°; C1-C2-C5-O6 -125°; C2-C5-O6-C7 68°; C5-O6-C7-C8 -161°; C7-C8-N9-C10 159°, 0.64
3: C1-C2-C3-F4 125°; C1-C2-C5-O6 127°; C2-C5-O6-C7 -67°; C5-O6-C7-C8 166°; C7-C8-N9-C10 -38°, 1.07
4: C1-C2-C3-F4 -4°; C1-C2-C5-O6 -130°; C2-C5-O6-C7 -173°; C5-O6-C7-C8 -148°; C7-C8-N9-C10 156°, 3.24
5: C1-C2-C3-F4 4°; C1-C2-C5-O6 127°; C2-C5-O6-C7 173°; C5-O6-C7-C8 -161°; C7-C8-N9-C10 153°, 3.80

C=C(CF)CO/C=C/SC

1: C1-C2-C3-F4 2°; C1-C2-C5-O6 126°; C2-C5-O6-C7 178°; C5-O6-C7-C8 0°; C7-C8-S9-C10 -117°, 0.00
2: C1-C2-C3-F4 123°; C1-C2-C5-O6 1°; C2-C5-O6-C7 -180°; C5-O6-C7-C8 1°; C7-C8-S9-C10 115°, 0.61
3: C1-C2-C3-F4 -126°; C1-C2-C5-O6 -5°; C2-C5-O6-C7 -80°; C5-O6-C7-C8 4°; C7-C8-S9-C10 -118°, 2.56
4: C1-C2-C3-F4 -124°; C1-C2-C5-O6 -121°; C2-C5-O6-C7 -164°; C5-O6-C7-C8 -168°; C7-C8-S9-C10 114°, 6.99

C=C(CF)CO/C=C\SC

1: C1-C2-C3-F4 -2°; C1-C2-C5-O6 -130°; C2-C5-O6-C7 67°; C5-O6-C7-C8 -148°; C7-C8-S9-C10 160°, 0.00
2: C1-C2-C3-F4 122°; C1-C2-C5-O6 -6°; C2-C5-O6-C7 -80°; C5-O6-C7-C8 153°; C7-C8-S9-C10 -164°, 1.65
3: C1-C2-C3-F4 -123°; C1-C2-C5-O6 -127°; C2-C5-O6-C7 71°; C5-O6-C7-C8 -147°; C7-C8-S9-C10 -53°, 2.23
4: C1-C2-C3-F4 -2°; C1-C2-C5-O6 -131°; C2-C5-O6-C7 67°; C5-O6-C7-C8 -151°; C7-C8-S9-C10 -55°, 2.98
5: C1-C2-C3-F4 -122°; C1-C2-C5-O6 -122°; C2-C5-O6-C7 -166°; C5-O6-C7-C8 -161°; C7-C8-S9-C10 169°, 4.53

C=C(CF)CO/C=C/[N+](=O)[O-]

1: C1-C2-C3-F4 -124°; C1-C2-C5-O6 -121°; C2-C5-O6-C7 -178°; C5-O6-C7-C8 0°; C7-C8-N9-O10 -179°, 0.00
2: C1-C2-C3-F4 127°; C1-C2-C5-O6 5°; C2-C5-O6-C7 -178°; C5-O6-C7-C8 0°; C7-C8-N9-O10 1°, 1.73
3: C1-C2-C3-F4 -122°; C1-C2-C5-O6 -133°; C2-C5-O6-C7 75°; C5-O6-C7-C8 -1°; C7-C8-N9-O10 180°, 1.88
4: C1-C2-C3-F4 2°; C1-C2-C5-O6 136°; C2-C5-O6-C7 -74°; C5-O6-C7-C8 1°; C7-C8-N9-O10 179°, 3.38
5: C1-C2-C3-F4 -123°; C1-C2-C5-O6 -118°; C2-C5-O6-C7 70°; C5-O6-C7-C8 -177°; C7-C8-N9-O10 0°, 4.10